Conformers, computed (gas phase, atoms numbered as in the SMILES, hydrogens last, ±0.1 kcal/mol)

NN[C@@H]1CCC[C@@H]1Oc1c[nH]c(S)n1

conformer: shape | relative energy (kcal/mol)
1: H15-N1-N2-C3 -40°; N1-N2-C3-C4 -176°; C6-C7-O8-C9 161°; C7-O8-C9-C10 164°; N11-C12-S13-H28 -101°; hydrogen bond N1-H···N14 2.24 Å | 0.00
2: H15-N1-N2-C3 -30°; N1-N2-C3-C4 -81°; C6-C7-O8-C9 171°; C7-O8-C9-C10 169°; N11-C12-S13-H28 105° | 1.18
3: H15-N1-N2-C3 -82°; N1-N2-C3-C4 -79°; C6-C7-O8-C9 175°; C7-O8-C9-C10 -111°; N11-C12-S13-H28 -107° | 1.88
4: H15-N1-N2-C3 -85°; N1-N2-C3-C4 -77°; C6-C7-O8-C9 164°; C7-O8-C9-C10 -178°; N11-C12-S13-H28 178° | 2.50
5: H15-N1-N2-C3 -86°; N1-N2-C3-C4 -76°; C6-C7-O8-C9 75°; C7-O8-C9-C10 -173°; N11-C12-S13-H28 176° | 2.60

NN[C@@H]1CCC[C@H]1Oc1c[nH]c(S)n1

1: H15-N1-N2-C3 159°; N1-N2-C3-C4 -66°; C6-C7-O8-C9 -176°; C7-O8-C9-C10 -179°; N11-C12-S13-H28 -105° | 0.00
2: H15-N1-N2-C3 -21°; N1-N2-C3-C4 -177°; C6-C7-O8-C9 -173°; C7-O8-C9-C10 -165°; N11-C12-S13-H28 -109°; hydrogen bond N1-H···N14 2.26 Å | 0.17
3: H15-N1-N2-C3 -33°; N1-N2-C3-C4 -75°; C6-C7-O8-C9 -78°; C7-O8-C9-C10 179°; N11-C12-S13-H28 -177° | 2.77
4: H15-N1-N2-C3 -33°; N1-N2-C3-C4 -73°; C6-C7-O8-C9 -76°; C7-O8-C9-C10 2°; N11-C12-S13-H28 -172° | 3.44
5: H15-N1-N2-C3 85°; N1-N2-C3-C4 -174°; C6-C7-O8-C9 -74°; C7-O8-C9-C10 170°; N11-C12-S13-H28 -1° | 4.36

NN[C@@H]1CCC[C@@]2(Br)CC[C@@H](C(=O)CCCOc3nnn[nH]3)C[C@@H]12

1: H25-N1-N2-C3 85°; N1-N2-C3-C4 60°; C10-C11-C12-O13 19°; C11-C12-C14-C15 -124°; C12-C14-C15-C16 -89°; N2 on C3 equatorial; Br8 on C7 equatorial; C9 on C7 axial; C23 on C24 equatorial; C6 on C7 equatorial; Br8 on C7 axial; C12 on C11 axial; C3 on C24 axial | 0.00
2: H25-N1-N2-C3 -41°; N1-N2-C3-C4 -176°; C10-C11-C12-O13 88°; C11-C12-C14-C15 166°; C12-C14-C15-C16 -71°; N2 on C3 axial; Br8 on C7 axial; C9 on C7 equatorial; C23 on C24 axial; C6 on C7 axial; Br8 on C7 equatorial; C12 on C11 equatorial; C3 on C24 equatorial | 4.72
3: H25-N1-N2-C3 154°; N1-N2-C3-C4 -78°; C10-C11-C12-O13 35°; C11-C12-C14-C15 -172°; C12-C14-C15-C16 177°; N2 on C3 axial; Br8 on C7 axial; C9 on C7 equatorial; C23 on C24 axial; C6 on C7 axial; Br8 on C7 equatorial; C12 on C11 equatorial; C3 on C24 equatorial | 5.92
4: H25-N1-N2-C3 -28°; N1-N2-C3-C4 -79°; C10-C11-C12-O13 120°; C11-C12-C14-C15 -49°; C12-C14-C15-C16 -176°; N2 on C3 axial; Br8 on C7 axial; C9 on C7 equatorial; C23 on C24 axial; C6 on C7 axial; Br8 on C7 equatorial; C12 on C11 equatorial; C3 on C24 equatorial | 7.57
5: H25-N1-N2-C3 -154°; N1-N2-C3-C4 -62°; C10-C11-C12-O13 87°; C11-C12-C14-C15 175°; C12-C14-C15-C16 -176° | 9.60

NN[C@@H]1CCC[C@]2(Br)CC[C@@H](C(=O)CCCOc3nnn[nH]3)C[C@H]12

1: H25-N1-N2-C3 158°; N1-N2-C3-C4 -71°; C10-C11-C12-O13 -13°; C11-C12-C14-C15 -162°; C12-C14-C15-C16 64°; N2 on C3 equatorial; Br8 on C7 axial; C9 on C7 equatorial; C23 on C24 axial; C6 on C7 axial; Br8 on C7 equatorial; C12 on C11 axial; C3 on C24 equatorial | 0.00
2: H25-N1-N2-C3 -20°; N1-N2-C3-C4 -176°; C10-C11-C12-O13 -8°; C11-C12-C14-C15 171°; C12-C14-C15-C16 175°; N2 on C3 equatorial; Br8 on C7 axial; C9 on C7 equatorial; C23 on C24 axial; C6 on C7 axial; Br8 on C7 equatorial; C12 on C11 axial; C3 on C24 equatorial | 3.53
3: H25-N1-N2-C3 -31°; N1-N2-C3-C4 -74°; C10-C11-C12-O13 135°; C11-C12-C14-C15 -170°; C12-C14-C15-C16 64°; N2 on C3 equatorial; Br8 on C7 axial; C9 on C7 equatorial; C23 on C24 axial; C6 on C7 axial; Br8 on C7 equatorial; C12 on C11 axial; C3 on C24 equatorial | 4.51
4: H25-N1-N2-C3 156°; N1-N2-C3-C4 -75°; C10-C11-C12-O13 117°; C11-C12-C14-C15 -165°; C12-C14-C15-C16 70° | 6.09
5: H25-N1-N2-C3 -168°; N1-N2-C3-C4 -166°; C10-C11-C12-O13 -58°; C11-C12-C14-C15 -169°; C12-C14-C15-C16 74° | 7.45